Computed forces (±0.009 eV/Å), one bond to hydrogen stretched or pressed. Atoms in the order of the SMILES, hydrogens last

| molecule | bond | relaxed length (Å) | length (Å) | force on H, away from its neighbour (eV/Å) | energy above the relaxed shape (eV) |
| --- | --- | --- | --- | --- | --- |
| C=C/C=C(\CN)C(=O)C(=C)C | C11–H23 | 1.09 | 1.00 | 3.72 | 0.15 |
| COC[C@H]1C(=O)NC(=O)[C@H]1c1ccncc1 | C1–H17 | 1.09 | 1.32 | -3.79 | 0.51 |